## Conformers (computed, isolated molecules, atoms numbered as in the SMILES, hydrogens last, from a machine-learned potential, ±0.004 eV)

### O=[N+]([O-])c1nnn(C(F)(F)F)c1NO

{"conformer": "1", "shape": "O1-N2-C4-N5 -2°; N6-N7-C8-F9 98°; N7-C12-N13-O14 49°; C12-N13-O14-H16 -123°; hydrogen bond N13-H···O3 2.09 Å", "energy_above_the_lowest_ev": 0.000}
{"conformer": "2", "shape": "O1-N2-C4-N5 163°; N6-N7-C8-F9 30°; N7-C12-N13-O14 136°; C12-N13-O14-H16 83°; hydrogen bond O14-H···O1 1.94 Å", "energy_above_the_lowest_ev": 0.149}

### O=[N+]([O-])c1nnn(Cc2ccccc2)n1

{"conformer": "1", "shape": "O1-N2-C4-N5 1°; N6-N7-C8-C9 -97°; N7-C8-C9-C10 -94°", "energy_above_the_lowest_ev": 0.000}
{"conformer": "2", "shape": "O1-N2-C4-N5 179°; N6-N7-C8-C9 92°; N7-C8-C9-C10 87°", "energy_above_the_lowest_ev": 0.001}
{"conformer": "3", "shape": "O1-N2-C4-N5 177°; N6-N7-C8-C9 -101°; N7-C8-C9-C10 97°", "energy_above_the_lowest_ev": 0.001}
{"conformer": "4", "shape": "O1-N2-C4-N5 0°; N6-N7-C8-C9 -96°; N7-C8-C9-C10 -78°", "energy_above_the_lowest_ev": 0.001}
{"conformer": "5", "shape": "O1-N2-C4-N5 -2°; N6-N7-C8-C9 -101°; N7-C8-C9-C10 -106°", "energy_above_the_lowest_ev": 0.002}

### O=[N+]([O-])c1nnnc(O)c1S

{"conformer": "1", "shape": "O1-N2-C4-N5 16°; N7-C8-O9-H12 0°; C8-C10-S11-H13 -6°", "energy_above_the_lowest_ev": 0.000}
{"conformer": "2", "shape": "O1-N2-C4-N5 130°; N7-C8-O9-H12 -171°; C8-C10-S11-H13 -143°", "energy_above_the_lowest_ev": 0.258}

### O=[N+]([O-])c1nnnc2c1C[C@@H](CCO)OCC2

{"conformer": "1", "shape": "O1-N2-C4-N5 61°; C10-C11-C12-C13 177°; C11-C12-C13-O14 -76°; C12-C13-O14-H25 49°; hydrogen bond O14-H···O15 2.01 Å", "energy_above_the_lowest_ev": 0.000}
{"conformer": "2", "shape": "O1-N2-C4-N5 64°; C10-C11-C12-C13 -68°; C11-C12-C13-O14 79°; C12-C13-O14-H25 -165°", "energy_above_the_lowest_ev": 0.037}
{"conformer": "3", "shape": "O1-N2-C4-N5 -116°; C10-C11-C12-C13 66°; C11-C12-C13-O14 -70°; C12-C13-O14-H25 -176°", "energy_above_the_lowest_ev": 0.055}
{"conformer": "4", "shape": "O1-N2-C4-N5 117°; C10-C11-C12-C13 -169°; C11-C12-C13-O14 -67°; C12-C13-O14-H25 58°; hydrogen bond O14-H···O15 2.13 Å", "energy_above_the_lowest_ev": 0.069}
{"conformer": "5", "shape": "O1-N2-C4-N5 66°; C10-C11-C12-C13 180°; C11-C12-C13-O14 175°; C12-C13-O14-H25 175°", "energy_above_the_lowest_ev": 0.077}

### O=[N+]([O-])c1nnnn1C(O)(F)F

{"conformer": "1", "shape": "O1-N2-C4-N5 26°; N7-N8-C9-O10 114°; N8-C9-O10-H13 62°; hydrogen bond O10-H···O3 1.92 Å", "energy_above_the_lowest_ev": 0.000}
{"conformer": "2", "shape": "O1-N2-C4-N5 29°; N7-N8-C9-O10 -18°; N8-C9-O10-H13 29°; hydrogen bond O10-H···N7 2.08 Å", "energy_above_the_lowest_ev": 0.057}
{"conformer": "3", "shape": "O1-N2-C4-N5 130°; N7-N8-C9-O10 141°; N8-C9-O10-H13 154°", "energy_above_the_lowest_ev": 0.101}
{"conformer": "4", "shape": "O1-N2-C4-N5 129°; N7-N8-C9-O10 25°; N8-C9-O10-H13 -163°", "energy_above_the_lowest_ev": 0.147}

### O=[N+]([O-])c1nnoc1S(=O)(=O)NC1CCCCC1

{"conformer": "1", "shape": "O1-N2-C4-N5 171°; O7-C8-S9-O10 -10°; C8-S9-N12-C13 79°; S9-N12-C13-C14 -76°; N12 on C13 equatorial; hydrogen bond N12-H···O1 2.18 Å", "energy_above_the_lowest_ev": 0.000}
{"conformer": "2", "shape": "O1-N2-C4-N5 -171°; O7-C8-S9-O10 -121°; C8-S9-N12-C13 -70°; S9-N12-C13-C14 -101°; N12 on C13 equatorial; hydrogen bond N12-H···O1 2.22 Å", "energy_above_the_lowest_ev": 0.023}
{"conformer": "3", "shape": "O1-N2-C4-N5 -7°; O7-C8-S9-O10 -11°; C8-S9-N12-C13 70°; S9-N12-C13-C14 -134°; N12 on C13 equatorial; hydrogen bond N12-H···O3 2.22 Å", "energy_above_the_lowest_ev": 0.023}
{"conformer": "4", "shape": "O1-N2-C4-N5 160°; O7-C8-S9-O10 134°; C8-S9-N12-C13 -106°; S9-N12-C13-C14 138°; N12 on C13 equatorial", "energy_above_the_lowest_ev": 0.095}
{"conformer": "5", "shape": "O1-N2-C4-N5 11°; O7-C8-S9-O10 -124°; C8-S9-N12-C13 -65°; S9-N12-C13-C14 98°; N12 on C13 equatorial", "energy_above_the_lowest_ev": 0.141}